**Computed conformers (isolated molecules, atoms numbered as in the SMILES, hydrogens last, ±0.4 kJ/mol)**

CN1[C@@H](O)[C@@H]([Si](C)(C)C)[C@H](Br)[C@@H](C(=O)O)[C@@H]1F

conformer: shape | energy above the lowest (kJ/mol)
- 1: N2-C3-O4-H22 -67°; C3-C5-Si6-C7 -30°; C10-C12-C13-O14 57°; C12-C13-O15-H35 -180°; C1 on N2 equatorial; O4 on C3 axial; Si6 on C5 equatorial; Br11 on C10 equatorial; C13 on C12 equatorial; F17 on C16 equatorial | 0.00
- 2: N2-C3-O4-H22 -67°; C3-C5-Si6-C7 -147°; C10-C12-C13-O14 -124°; C12-C13-O15-H35 -180°; C1 on N2 equatorial; O4 on C3 axial; Si6 on C5 equatorial; Br11 on C10 equatorial; C13 on C12 equatorial; F17 on C16 equatorial | 4.19
- 3: N2-C3-O4-H22 75°; C3-C5-Si6-C7 -148°; C10-C12-C13-O14 55°; C12-C13-O15-H35 -180°; C1 on N2 equatorial; O4 on C3 axial; Si6 on C5 equatorial; Br11 on C10 equatorial; C13 on C12 equatorial; F17 on C16 equatorial | 7.25
- 4: N2-C3-O4-H22 -34°; C3-C5-Si6-C7 -146°; C10-C12-C13-O14 140°; C12-C13-O15-H35 -177° | 8.74

CN1[C@@H](O)C[C@@H]2CON[C@]21NC(=O)NC1OCCO1

- 1: N2-C3-O4-H24 41°; N9-C10-N11-C12 162°; C10-N11-C12-O13 15°; N11-C12-N14-C15 40°; C12-N14-C15-O16 -69°; hydrogen bond N11-H···O16 1.99 Å | 0.00
- 2: N2-C3-O4-H24 37°; N9-C10-N11-C12 48°; C10-N11-C12-O13 -2°; N11-C12-N14-C15 31°; C12-N14-C15-O16 -76°; hydrogen bond N9-H···O13 2.06 Å; hydrogen bond N11-H···O16 2.08 Å | 3.80
- 3: N2-C3-O4-H24 40°; N9-C10-N11-C12 56°; C10-N11-C12-O13 152°; N11-C12-N14-C15 -172°; C12-N14-C15-O16 87° | 4.63
- 4: N2-C3-O4-H24 -154°; N9-C10-N11-C12 48°; C10-N11-C12-O13 -2°; N11-C12-N14-C15 31°; C12-N14-C15-O16 166°; hydrogen bond N9-H···O13 2.07 Å; hydrogen bond N11-H···O19 2.08 Å | 17.67

CN1[C@@H](O)C[C@H]2CON[C@]21NC(=O)NC1OCCO1

- 1: N2-C3-O4-H24 53°; N9-C10-N11-C12 -68°; C10-N11-C12-O13 12°; N11-C12-N14-C15 -170°; C12-N14-C15-O16 99°; hydrogen bond O4-H···O8 1.94 Å; hydrogen bond N9-H···O13 2.20 Å | 0.00
- 2: N2-C3-O4-H24 41°; N9-C10-N11-C12 40°; C10-N11-C12-O13 -6°; N11-C12-N14-C15 28°; C12-N14-C15-O16 -72°; hydrogen bond N9-H···O13 1.97 Å; hydrogen bond N11-H···O16 2.07 Å | 13.15
- 3: N2-C3-O4-H24 41°; N9-C10-N11-C12 42°; C10-N11-C12-O13 -9°; N11-C12-N14-C15 170°; C12-N14-C15-O16 -103°; hydrogen bond N9-H···O13 1.97 Å | 24.83
- 4: N2-C3-O4-H24 42°; N9-C10-N11-C12 -165°; C10-N11-C12-O13 -6°; N11-C12-N14-C15 26°; C12-N14-C15-O16 167°; hydrogen bond N11-H···O19 2.13 Å | 25.30

CN1[C@@H]2CCC[C@@H](/C=N\O)[C@@H]2[C@@H]2CC[C@@H]21

- 1: C6-C7-C8-N9 -88°; C8-N9-O10-H28 -179°; N2 on C3 axial; C8 on C7 equatorial; C12 on C11 equatorial | 0.00
- 2: C6-C7-C8-N9 -96°; C8-N9-O10-H28 -179° | 6.68
- 3: C6-C7-C8-N9 63°; C8-N9-O10-H28 180°; N2 on C3 axial; C8 on C7 equatorial; C12 on C11 equatorial | 9.31

CN1[C@@H]2CC[C@@H]2[C@@H]2[C@H](/C=N\O)CCC[C@H]21

- 1: C7-C8-C9-N10 96°; C9-N10-O11-H28 178°; C6 on C7 equatorial; C9 on C8 axial; N2 on C15 equatorial | 0.00
- 2: C7-C8-C9-N10 124°; C9-N10-O11-H28 -179°; C6 on C7 equatorial; C9 on C8 axial; N2 on C15 equatorial | 0.53
- 3: C7-C8-C9-N10 84°; C9-N10-O11-H28 177° | 4.21

C[N@@]1[C@@H]2CCC[C@@H](C(=O)[C@@H]3CNc4cncnc43)[C@]21C(=O)O

- 1: C6-C7-C8-O9 21°; C7-C8-C10-C11 96°; C7-C19-C20-O21 -3°; C19-C20-O22-H40 -4°; hydrogen bond O22-H···N2 1.84 Å | 0.00
- 2: C6-C7-C8-O9 19°; C7-C8-C10-C11 117°; C7-C19-C20-O21 -1°; C19-C20-O22-H40 -5°; N2 on C3 equatorial; C8 on C7 axial; C20 on C19 axial; N2 on C19 equatorial; hydrogen bond O22-H···N2 1.83 Å | 4.37
- 3: C6-C7-C8-O9 24°; C7-C8-C10-C11 -169°; C7-C19-C20-O21 -2°; C19-C20-O22-H40 -5°; N2 on C3 equatorial; C8 on C7 axial; C20 on C19 axial; N2 on C19 equatorial; hydrogen bond O22-H···N2 1.83 Å | 7.75
- 4: C6-C7-C8-O9 20°; C7-C8-C10-C11 118°; C7-C19-C20-O21 -2°; C19-C20-O22-H40 -5°; N2 on C3 equatorial; C8 on C7 axial; C20 on C19 axial; N2 on C19 equatorial; hydrogen bond O22-H···N2 1.83 Å | 12.85
- 5: C6-C7-C8-O9 38°; C7-C8-C10-C11 -52°; C7-C19-C20-O21 -2°; C19-C20-O22-H40 -4°; hydrogen bond O22-H···N2 1.83 Å | 12.86